## Enthalpies of isomers (calculated, isolated molecules, 298.15 K)

### C11H17F3N4S2 (±0.3 kcal/mol)

isomer	enthalpy above the lowest of these (kcal/mol)
Cc1n[nH]nc1S[C@]1([C@@H](N)C(F)(F)F)CCCSCC1	0.3
Cc1n[nH]nc1S[C@]1([C@H](N)C(F)(F)F)CCCSCC1	0.0

### C6H10 (±0.3 kcal/mol)

isomer	enthalpy above the lowest of these (kcal/mol)
CC1=CCCC1	0.3
CC[C@H]1C=CC1	27.0
cyclohexene (C1=CCCCC1)	0.0
vinylcyclobutane (C=CC1CCC1)	24.4

### C6H11ClO2 (±0.4 kcal/mol)

isomer	enthalpy above the lowest of these (kcal/mol)
CC(=O)CC[C@H](Cl)CO	0.0
COC[C@H](Cl)CC(C)=O	13.2
CO[C@H](Cl)CCC(C)=O	8.0

### C13H15N3O (±0.7 kcal/mol)

isomer	enthalpy above the lowest of these (kcal/mol)
CC(=O)Nc1nccc2cccc(N(C)C)c12	0.0
c1nc2c[nH]cc2cc1NC[C@]12CC[C@H]1CO2	62.1
c1ccc2nc(CN[C@H]3CCOC3)cnc2c1	24.7
C=Cn1c(/C=N/O)cc2ccc(CN)c(C)c21	59.6

### C8H11NO3 (±0.5 kcal/mol)

isomer	enthalpy above the lowest of these (kcal/mol)
O=C(O)CCC(=O)/N=C/C1CC1	0.0
COC(=O)[C@H]1NC(=O)[C@H]1C1CC1	12.6
COC(=O)[C@H]1C(=O)N[C@@H]1C1CC1	12.2
C=CCC(=O)O/N=C\CC(C)=O	38.5

### C7H12O2 (±0.19 kcal/mol)

isomer	enthalpy above the lowest of these (kcal/mol)
CC/C=C/OC[C@H]1CO1	0.0
CC/C=C\OC[C@H]1CO1	0.6

### C7H9BClN7O6 (±0.3 kcal/mol)

isomer	enthalpy above the lowest of these (kcal/mol)
COB(O)[C@]1(Cl)CO[C@]1(/N=N\c1nn[nH]c1[N+](=O)[O-])C(N)=O	5.3
COB(O)[C@]1(Cl)CO[C@@]1(/N=N/c1nn[nH]c1[N+](=O)[O-])C(N)=O	0.0
COB(O)[C@]1(Cl)CO[C@]1(/N=N/c1nn[nH]c1[N+](=O)[O-])C(N)=O	0.1
COB(O)[C@]1(Cl)CO[C@@]1(/N=N\c1nn[nH]c1[N+](=O)[O-])C(N)=O	5.8

### C14H20N4O (±0.3 kcal/mol)

isomer	enthalpy above the lowest of these (kcal/mol)
O=C(Nc1ccncc1)N[C@H]1CN[C@H]2CCC[C@H]2C1	3.2
O=C(Nc1ccncc1)N[C@H]1CN[C@@H]2CCC[C@@H]2C1	1.1
O=C(Nc1ccncc1)N[C@H]1CN[C@@H]2CCC[C@H]2C1	2.2
O=C(Nc1ccncc1)N[C@H]1CN[C@H]2CCC[C@@H]2C1	0.0